# Electron affinities of radicals, computed (gas phase, 298.15 K, ±2 kJ/mol)

| radical | anion | electron affinity (kJ/mol) |
| --- | --- | --- |
| C(#CC1[N]CCCC1OCc1ccccc1)C1CCOC1 | C(#CC1[N-]CCCC1OCc1ccccc1)C1CCOC1 | 129.8 |
| [CH2]S(=O)(=O)CC=CC(=O)CC1CC1 | [CH2-]S(=O)(=O)CC=CC(=O)CC1CC1 | 251.5 |
| CS(=O)(=O)[CH]C=CC(=O)CC1CC1 | CS(=O)(=O)[CH-]C=CC(=O)CC1CC1 | 278.5 |
| CS(=O)(=O)CC=CC(=O)[CH]C1CC1 | CS(=O)(=O)CC=CC(=O)[CH-]C1CC1 | 238.9 |
| COCOC(=O)[C](N)C#N | COCOC(=O)[C-](N)C#N | 206.6 |
| COCOC(=O)C([NH])C#N | COCOC(=O)C([NH-])C#N | 213.4 |
| C=C(C)[CH]C(=O)C=C(O)c1cccs1 | C=C(C)[CH-]C(=O)C=C(O)c1cccs1 | 222.9 |
| C=C(C)CC(=O)C=C([O])c1cccs1 | C=C(C)CC(=O)C=C([O-])c1cccs1 | 302.6 |
| [S]CC=Cc1cccc(S)c1 | [S-]CC=Cc1cccc(S)c1 | 240.1 |
| [S]c1cccc(C=CCS)c1 | [S-]c1cccc(C=CCS)c1 | 244.3 |
| [NH]CC1CCC1c1ccc([N+](=O)[O-])cc1 | [NH-]CC1CCC1c1ccc([N+](=O)[O-])cc1 | 140.9 |
| [O]N=CCNc1cccc(F)c1 | [O-]N=CCNc1cccc(F)c1 | 210.4 |
| ON=CC[N]c1cccc(F)c1 | ON=CC[N-]c1cccc(F)c1 | 206.5 |
| Clc1cccc2c1[N]C(C1CC1)=C2 | Clc1cccc2cc(C3CC3)[n-]c12 | 259.7 |
| CCC([O])CC#N | CCC([O-])CC#N | 255.6 |
| CCC(O)[CH]C#N | CCC(O)[CH-]C#N | 189.8 |